**Reaction enthalpies from bond strengths, calculated (gas phase, 298.15 K, bond dissociation enthalpies in kJ/mol, ±2 kJ/mol)**

CN=C(CC(C)=O)c1ccco1 + water, O → methanol, CO + CC(=O)CC(=N)c1ccco1: ΔH 29.0 kJ/mol
  broken: C-N in CN=C(CC(C)=O)c1ccco1 311.3, O-H in water, O 496.4
  formed: C-O in methanol, CO 384.1, N-H in CC(=O)CC(=N)c1ccco1 394.6

CNc1nnsn1 + bromine, BrBr → CNBr + Brc1nnsn1: ΔH 109.7 kJ/mol
  broken: N-C in CNc1nnsn1 466.6, Br-Br in bromine, BrBr 192.5
  formed: N-Br in CNBr 207.0, C-Br in Brc1nnsn1 342.4

CC(N)CCF + chloromethane, CCl → methylamine, CN + CC(Cl)CCF: ΔH -0.3 kJ/mol
  broken: N-C in CC(N)CCF 361.2, C-Cl in chloromethane, CCl 349.7
  formed: N-C in methylamine, CN 352.4, C-Cl in CC(Cl)CCF 358.8